Conformers, calculated (gas phase, atoms numbered as in the SMILES, hydrogens last, ±0.4 kJ/mol)

O=C(c1ccccc1)[C@@H]1CCC[C@H]2CCN[C@@H]2C1

conformer  shape                                relative energy (kJ/mol)
1          O1-C2-C3-C4 1°; O1-C2-C9-C10 26°     0.0
2          O1-C2-C3-C4 177°; O1-C2-C9-C10 100°  0.1
3          O1-C2-C3-C4 0°; O1-C2-C9-C10 105°    1.3
4          O1-C2-C3-C4 -180°; O1-C2-C9-C10 22°  1.5

O=Cc1cccc(C(=O)NCc2ccccc2)c1

conformer  shape                                                                                               relative energy (kJ/mol)
1          O1-C2-C3-C4 1°; C6-C7-C8-O9 160°; C7-C8-N10-C11 -173°; C8-N10-C11-C12 90°; N10-C11-C12-C13 -79°     0.0
2          O1-C2-C3-C4 -180°; C6-C7-C8-O9 19°; C7-C8-N10-C11 177°; C8-N10-C11-C12 168°; N10-C11-C12-C13 113°   0.5
3          O1-C2-C3-C4 2°; C6-C7-C8-O9 22°; C7-C8-N10-C11 173°; C8-N10-C11-C12 -90°; N10-C11-C12-C13 77°       0.8
4          O1-C2-C3-C4 -180°; C6-C7-C8-O9 19°; C7-C8-N10-C11 177°; C8-N10-C11-C12 -174°; N10-C11-C12-C13 96°   1.1
5          O1-C2-C3-C4 1°; C6-C7-C8-O9 157°; C7-C8-N10-C11 -176°; C8-N10-C11-C12 -171°; N10-C11-C12-C13 -116°  1.8

Cc1ccc(C=C=CF)cc1

conformer  shape             relative energy (kJ/mol)
1          C4-C5-C6-C7 1°    0.0
2          C4-C5-C6-C7 179°  0.0

CC(=O)N[SiH2]OCOC(F)(F)F

conformer  shape                                                                                         relative energy (kJ/mol)
1          C1-C2-N4-Si5 -179°; C2-N4-Si5-O6 -63°; N4-Si5-O6-C7 94°; Si5-O6-C7-O8 124°; O6-C7-O8-C9 -88°  0.0
2          C1-C2-N4-Si5 176°; C2-N4-Si5-O6 -70°; N4-Si5-O6-C7 51°; Si5-O6-C7-O8 -79°; O6-C7-O8-C9 -63°   0.4
3          C1-C2-N4-Si5 -180°; C2-N4-Si5-O6 -179°; N4-Si5-O6-C7 -87°; Si5-O6-C7-O8 72°; O6-C7-O8-C9 73°  4.4
4          C1-C2-N4-Si5 176°; C2-N4-Si5-O6 -70°; N4-Si5-O6-C7 53°; Si5-O6-C7-O8 -81°; O6-C7-O8-C9 -172°  5.6

CC(=O)c1cnccc1C

conformer  shape              relative energy (kJ/mol)
1          C1-C2-C4-C5 -6°    0.0
2          C1-C2-C4-C5 -145°  11.3

OCC[C@@H]1CC[C@@H]2O[C@@H](Br)[C@@H](F)[C@@H]2C1

conformer  shape                                                                                                                relative energy (kJ/mol)
1          H15-O1-C2-C3 176°; O1-C2-C3-C4 56°; C2-C3-C4-C5 -178°; C3 on C4 equatorial; O8 on C7 axial; C11 on C13 equatorial    0.0
2          H15-O1-C2-C3 -67°; O1-C2-C3-C4 -58°; C2-C3-C4-C5 -64°; C3 on C4 equatorial; O8 on C7 axial; C11 on C13 equatorial    1.5
3          H15-O1-C2-C3 -174°; O1-C2-C3-C4 -75°; C2-C3-C4-C5 -171°; C3 on C4 equatorial; O8 on C7 axial; C11 on C13 equatorial  3.5
4          H15-O1-C2-C3 -64°; O1-C2-C3-C4 -175°; C2-C3-C4-C5 -66°; C3 on C4 equatorial; O8 on C7 axial; C11 on C13 equatorial   4.3
5          H15-O1-C2-C3 67°; O1-C2-C3-C4 72°; C2-C3-C4-C5 63°; C3 on C4 equatorial; O8 on C7 axial; C11 on C13 equatorial       7.3